## Geometry (computed, isolated molecules, Å, at the energy minimum)

### C[C@@]1(C(=O)OC(=O)c2ccc3ccnnc3c2)CCCC[C@@H]1C#N, C18H17N3O3

41
C18H17N3O3
C 2.9554 0.9853 1.7072
C 2.7056 0.4527 0.2928
C 1.4932 1.1984 -0.2511
O 1.5295 2.2805 -0.7487
O 0.3111 0.5304 0.0014
C -0.7699 0.7217 -0.8469
O -0.6404 1.0098 -1.9977
C -2.0518 0.4463 -0.1554
C -2.0898 -0.0669 1.1695
C -3.2915 -0.3089 1.7763
C -4.5021 -0.0443 1.0893
C -5.7854 -0.2539 1.6207
C -6.8575 0.0442 0.8241
N -6.7511 0.5297 -0.4449
N -5.5781 0.7348 -0.9608
C -4.4572 0.4605 -0.2286
C -3.2099 0.7003 -0.8476
C 3.9008 0.7765 -0.6136
C 3.7324 0.2130 -2.0209
C 3.5041 -1.2940 -1.9921
C 2.3236 -1.6589 -1.0992
C 2.5343 -1.0827 0.3072
C 1.5129 -1.5510 1.2495
N 0.7320 -1.9452 2.0063
H 3.8449 0.5107 2.1216
H 3.1195 2.0610 1.6755
H 2.1151 0.7763 2.3685
H -1.1665 -0.2886 1.6825
H -3.3282 -0.7096 2.7801
H -5.9197 -0.6377 2.6226
H -7.8746 -0.0907 1.1613
H -3.1848 1.0839 -1.8574
H 4.0296 1.8572 -0.6462
H 4.7936 0.3506 -0.1465
H 4.6146 0.4490 -2.6160
H 2.8852 0.7033 -2.5066
H 3.3302 -1.6707 -2.9997
H 4.4029 -1.7919 -1.6160
H 1.3965 -1.2641 -1.5196
H 2.2095 -2.7405 -1.0307
H 3.4820 -1.4766 0.6897

Rotational constants (GHz): 0.619, 0.119, 0.112

### C[C@@]1(C(=O)OC(=O)c2ccc3ccnnc3c2)CCCC[C@H]1C#N, C18H17N3O3

41
C18H17N3O3
C 2.2194 1.5066 2.3162
C 1.7852 0.0976 1.8935
C 0.2687 0.1343 1.8432
O -0.4833 -0.2731 2.6740
O -0.1687 0.7295 0.6723
C -1.3861 1.3844 0.6708
O -1.7929 1.9998 1.6097
C -2.0600 1.2863 -0.6451
C -3.2445 2.0507 -0.8299
C -3.9228 2.0008 -2.0140
C -3.4479 1.1775 -3.0680
C -4.0645 1.0470 -4.3223
C -3.4818 0.2034 -5.2307
N -2.3470 -0.5082 -4.9879
N -1.7541 -0.4037 -3.8367
C -2.2747 0.4168 -2.8784
C -1.5791 0.4836 -1.6473
C 2.3950 -0.2655 0.5343
C 2.0308 -1.6790 0.0937
C 2.4681 -2.7018 1.1370
C 1.8570 -2.3870 2.4971
C 2.1862 -0.9553 2.9523
C 3.6222 -0.8459 3.2339
N 4.7602 -0.7735 3.4284
H 1.8794 2.2404 1.5871
H 3.3057 1.5522 2.3730
H 1.8077 1.7676 3.2911
H -3.5878 2.6654 -0.0107
H -4.8236 2.5809 -2.1612
H -4.9677 1.5913 -4.5612
H -3.8983 0.0487 -6.2148
H -0.6818 -0.1055 -1.5306
H 2.0873 0.4701 -0.2073
H 3.4806 -0.1849 0.6361
H 0.9485 -1.7521 -0.0571
H 2.4955 -1.8949 -0.8683
H 2.1773 -3.7066 0.8310
H 3.5583 -2.6941 1.2156
H 0.7716 -2.4779 2.4512
H 2.2096 -3.0889 3.2520
H 1.6523 -0.7368 3.8780

Rotational constants (GHz): 0.546, 0.119, 0.104

### C[C@@]1(C(=O)Oc2ccc[nH]2)CCC[C@@](CO)([Si](C)(C)C)S1, C15H25NO3SSi

46
C15H25NO3SSi
C -3.4424 0.2944 0.2156
C -2.0257 0.4499 -0.3473
C -1.7676 -0.7570 -1.2381
O -1.7653 -0.7209 -2.4457
O -1.6037 -1.8799 -0.5186
C -1.2764 -3.0771 -1.1044
C -0.8460 -4.1897 -0.4337
C -0.6576 -5.1941 -1.4243
C -0.9795 -4.6489 -2.6410
N -1.3670 -3.3471 -2.4364
C -1.9116 1.7400 -1.1576
C -0.5014 2.0614 -1.6409
C 0.5086 2.2362 -0.5086
C 0.6724 1.0072 0.3979
C 1.2635 -0.1853 -0.3528
O 2.5990 0.1478 -0.7283
Si 1.7811 1.4483 1.9080
C 2.3944 -0.1341 2.6850
C 0.7751 2.4111 3.1550
C 3.2090 2.5170 1.3611
S -0.9277 0.5185 1.1076
H -3.5267 -0.6035 0.8252
H -3.6829 1.1618 0.8276
H -4.1582 0.2333 -0.6052
H -0.7004 -4.2639 0.6289
H -0.3246 -6.2027 -1.2563
H -0.9639 -5.0677 -3.6302
H -1.6012 -2.6530 -3.1223
H -2.2704 2.5471 -0.5148
H -2.5861 1.6686 -2.0127
H -0.1676 1.2867 -2.3324
H -0.5375 2.9871 -2.2177
H 0.2079 3.0892 0.1074
H 1.4848 2.4725 -0.9357
H 1.2465 -1.0660 0.2933
H 0.6814 -0.4136 -1.2507
H 2.9499 -0.5744 -1.2524
H 2.9464 0.0855 3.6004
H 1.5663 -0.7951 2.9458
H 3.0621 -0.6688 2.0095
H 1.4303 2.7460 3.9619
H 0.3200 3.2956 2.7077
H -0.0230 1.8131 3.5929
H 3.8033 2.0208 0.5966
H 2.8617 3.4711 0.9629
H 3.8507 2.7326 2.2179

Rotational constants (GHz): 0.423, 0.184, 0.160